# Computed tautomeric equilibria (gas phase, 298.15 K, machine-learned potential, ±1.7 kJ/mol)

tautomer A	tautomer B	ΔH (A to B) (kJ/mol)	ΔG (A to B) (kJ/mol)
Fc1ccc(S)o1	FC1=CCC(=S)O1	15	16
NC(=O)c1ccc(N)o1	N=C(O)c1ccc(N)o1	48	50
NC(=O)c1ccc(N)o1	N=C1C=CC(C(N)=O)O1	16	18
NC(=O)c1ccc(N)o1	N=C1C=CC(=C(N)O)O1	93	95
NC(=O)c1ccc(N)o1	N=C1CC=C(C(=N)O)O1	71	73
NC(=O)c1ccc(O)o1	NC(O)=C1C=CC(=O)O1	23	29
NC(=O)c1ccc(O)o1	N=C(O)C1=CCC(=O)O1	9	16
NC(=O)c1ccc(O)o1	NC(=O)C1=CCC(=O)O1	-41	-36
NC(=O)c1ccc(O)o1	NC(=O)C1C=CC(=O)O1	-47	-41
NCc1ccc(S)o1	NCC1=CCC(=S)O1	16	18
Nc1ccc(Br)o1	N=C1CC=C(Br)O1	11	13
Nc1ccc(ON=O)o1	N=C1CC=C(ON=O)O1	11	11